Computed conformers (gas phase, atoms numbered as in the SMILES, hydrogens last, ±0.4 kJ/mol)

C/N=C(/C)CC1CCC1

conformer	shape	relative energy (kJ/mol)
1	N2-C3-C5-C6 -91°; C3-C5-C6-C7 -178°	0.00
2	N2-C3-C5-C6 115°; C3-C5-C6-C7 -63°	1.33
3	N2-C3-C5-C6 -116°; C3-C5-C6-C7 164°	3.07

C/N=C(\C)CC1CCC1

conformer	shape	relative energy (kJ/mol)
1	N2-C3-C5-C6 -5°; C3-C5-C6-C7 -175°	0.00
2	N2-C3-C5-C6 -111°; C3-C5-C6-C7 66°	0.19
3	N2-C3-C5-C6 -107°; C3-C5-C6-C7 -73°	2.43
4	N2-C3-C5-C6 -6°; C3-C5-C6-C7 -75°	3.39
5	N2-C3-C5-C6 95°; C3-C5-C6-C7 44°	5.66

COC(=O)[C@H]1CC[C@H]1c1ccc(Cl)cc1

conformer	shape	relative energy (kJ/mol)
1	C1-O2-C3-O4 -3°; O2-C3-C5-C6 169°; C7-C8-C9-C10 -150°	0.00
2	C1-O2-C3-O4 -4°; O2-C3-C5-C6 -178°; C7-C8-C9-C10 28°	4.25
3	C1-O2-C3-O4 4°; O2-C3-C5-C6 -37°; C7-C8-C9-C10 -25°	5.48
4	C1-O2-C3-O4 4°; O2-C3-C5-C6 -12°; C7-C8-C9-C10 -173°	7.53

COc1ccc(COC(=O)/C=C/S)cc1

conformer	shape	relative energy (kJ/mol)
1	C1-O2-C3-C4 180°; C5-C6-C7-O8 -84°; C6-C7-O8-C9 -86°; C7-O8-C9-O10 -2°; O8-C9-C11-C12 180°	0.00
2	C1-O2-C3-C4 1°; C5-C6-C7-O8 -87°; C6-C7-O8-C9 -87°; C7-O8-C9-O10 -2°; O8-C9-C11-C12 180°	0.57
3	C1-O2-C3-C4 -179°; C5-C6-C7-O8 94°; C6-C7-O8-C9 -86°; C7-O8-C9-O10 -2°; O8-C9-C11-C12 -180°	1.59
4	C1-O2-C3-C4 1°; C5-C6-C7-O8 -90°; C6-C7-O8-C9 180°; C7-O8-C9-O10 0°; O8-C9-C11-C12 180°	3.07
5	C1-O2-C3-C4 0°; C5-C6-C7-O8 -113°; C6-C7-O8-C9 -179°; C7-O8-C9-O10 -1°; O8-C9-C11-C12 -180°	3.28

COc1ccc(COC(=O)/C=C\S)cc1

conformer	shape	relative energy (kJ/mol)
1	C1-O2-C3-C4 -180°; C5-C6-C7-O8 -76°; C6-C7-O8-C9 -82°; C7-O8-C9-O10 -3°; O8-C9-C11-C12 -180°	0.00
2	C1-O2-C3-C4 179°; C5-C6-C7-O8 -84°; C6-C7-O8-C9 -86°; C7-O8-C9-O10 -2°; O8-C9-C11-C12 179°	0.00
3	C1-O2-C3-C4 -180°; C5-C6-C7-O8 -98°; C6-C7-O8-C9 84°; C7-O8-C9-O10 4°; O8-C9-C11-C12 179°	0.60
4	C1-O2-C3-C4 -1°; C5-C6-C7-O8 91°; C6-C7-O8-C9 180°; C7-O8-C9-O10 0°; O8-C9-C11-C12 -180°	2.66
5	C1-O2-C3-C4 0°; C5-C6-C7-O8 -104°; C6-C7-O8-C9 -176°; C7-O8-C9-O10 -1°; O8-C9-C11-C12 -179°	2.68

CO/C(C)=N/Cc1ccc(N)cc1

conformer	shape	relative energy (kJ/mol)
1	C1-O2-C3-C4 -180°; C3-N5-C6-C7 -84°; N5-C6-C7-C8 140°; C9-C10-N11-H24 29°	0.00
2	C1-O2-C3-C4 180°; C3-N5-C6-C7 -82°; N5-C6-C7-C8 141°; C9-C10-N11-H24 -27°	0.28
3	C1-O2-C3-C4 -180°; C3-N5-C6-C7 -85°; N5-C6-C7-C8 166°; C9-C10-N11-H24 -156°	0.89
4	C1-O2-C3-C4 -180°; C3-N5-C6-C7 174°; N5-C6-C7-C8 13°; C9-C10-N11-H24 155°	1.85
5	C1-O2-C3-C4 179°; C3-N5-C6-C7 180°; N5-C6-C7-C8 -74°; C9-C10-N11-H24 28°	4.42